Calculated bond strengths (gas phase, 298.15 K, ±0.5 kcal/mol):

**CP(C)c1cc(C(F)F)no1**

| bond | radicals formed | bond dissociation enthalpy (kcal/mol) |
| --- | --- | --- |
| C-H | CP(C)c1[c]c(C(F)F)no1 + [H] | 122.5 |
| C-F | CP(C)c1cc([CH]F)no1 + [F] | 110.1 |
| C-C | CP(C)c1c[c]no1 + F[CH]F | 109.0 |
| C-H | [CH2]P(C)c1cc(C(F)F)no1 + [H] | 99.2 |
| C-H | CP(C)c1cc([C](F)F)no1 + [H] | 98.1 |
| C-P | C[P]C + FC(F)c1c[c]on1 | 94.5 |
| C-P | [CH3] + C[P]c1cc(C(F)F)no1 | 70.9 |

**CP(C)c1cc(C(N)=O)no1**

| bond | radicals formed | bond dissociation enthalpy (kcal/mol) |
| --- | --- | --- |
| C-H | CP(C)c1[c]c(C(N)=O)no1 + [H] | 123.0 |
| N-H | CP(C)c1cc(C([NH])=O)no1 + [H] | 116.2 |
| C-C | CP(C)c1c[c]no1 + N[C]=O | 106.0 |
| C-N | CP(C)c1cc([C]=O)no1 + [NH2] | 103.6 |
| C-H | [CH2]P(C)c1cc(C(N)=O)no1 + [H] | 99.0 |
| C-P | C[P]C + NC(=O)c1c[c]on1 | 94.4 |
| C-P | [CH3] + C[P]c1cc(C(N)=O)no1 | 70.7 |

**CP(C)c1cc(Cl)no1**

| bond | radicals formed | bond dissociation enthalpy (kcal/mol) |
| --- | --- | --- |
| C-H | CP(C)c1[c]c(Cl)no1 + [H] | 122.5 |
| C-H | [CH2]P(C)c1cc(Cl)no1 + [H] | 99.2 |
| C-Cl | CP(C)c1c[c]no1 + [Cl] | 97.8 |
| C-P | C[P]C + Clc1c[c]on1 | 94.0 |
| C-P | [CH3] + C[P]c1cc(Cl)no1 | 70.8 |